Vibrations, calculated (gas phase, harmonic)

**C=C[C@@H](CC(C)=O)N/C=C/c1ccco1, C12H15NO2**

Frequencies (harmonic, cm-1): 30, 40, 52, 60, 80, 107, 115, 130, 164, 169, 241, 276, 307, 334, 360, 414, 439, 470, 516, 538, 603, 636, 652, 683, 728, 748, 780, 786, 817, 820, 839, 866, 898, 911, 943, 945, 964, 980, 1008, 1026, 1028, 1054, 1100, 1107, 1165, 1182, 1197, 1214, 1243, 1266, 1290, 1308, 1316, 1329, 1342, 1357, 1388, 1411, 1425, 1444, 1462, 1473, 1486, 1524, 1545, 1614, 1689, 1715, 1768, 3029, 3044, 3046, 3083, 3115, 3136, 3165, 3166, 3190, 3208, 3232, 3255, 3266, 3293, 3596
Zero-point energy: 155.5 kcal/mol
Entropy at 298.15 K (vibrations below 60 cm^-1 counted as 60): 528.6 J/(mol K)
Rotational constants (GHz): 1.653, 0.229, 0.212

**C=C[C@@H](CC(C)=O)N=O, C6H9NO2**

Frequencies (harmonic, cm-1): 52, 76, 96, 141, 147, 162, 236, 324, 361, 387, 487, 511, 586, 615, 686, 814, 840, 905, 943, 946, 997, 1025, 1026, 1064, 1159, 1195, 1201, 1273, 1305, 1330, 1389, 1410, 1451, 1466, 1474, 1486, 1597, 1695, 1777, 3032, 3043, 3051, 3107, 3115, 3157, 3167, 3173, 3247
Zero-point energy: 89.7 kcal/mol
Entropy at 298.15 K (vibrations below 60 cm^-1 counted as 60): 413.5 J/(mol K)
Rotational constants (GHz): 2.606, 1.114, 0.959

**Nc1ccc(C[C@@](N)(O)Cl)cc1, C8H11ClN2O**

Frequencies (harmonic, cm-1): 43, 67, 88, 169, 233, 236, 285, 321, 328, 351, 368, 375, 409, 419, 434, 508, 522, 578, 603, 623, 653, 735, 795, 832, 838, 842, 869, 882, 957, 966, 976, 1035, 1071, 1094, 1145, 1172, 1202, 1217, 1239, 1308, 1320, 1344, 1360, 1387, 1444, 1473, 1480, 1561, 1632, 1657, 1658, 1676, 3057, 3114, 3167, 3175, 3184, 3197, 3532, 3569, 3627, 3672, 3780
Zero-point energy: 117.0 kcal/mol
Entropy at 298.15 K (vibrations below 60 cm^-1 counted as 60): 446.3 J/(mol K)
Rotational constants (GHz): 1.822, 0.447, 0.406

**COc1cncc(C)c1, C7H9NO**

Frequencies (harmonic, cm-1): 64, 95, 192, 213, 228, 281, 354, 456, 461, 529, 565, 577, 721, 721, 873, 907, 947, 956, 1019, 1043, 1065, 1088, 1169, 1183, 1210, 1224, 1262, 1334, 1355, 1419, 1455, 1485, 1488, 1495, 1507, 1512, 1518, 1629, 1642, 3022, 3041, 3090, 3107, 3130, 3161, 3170, 3181, 3199
Zero-point energy: 93.4 kcal/mol
Entropy at 298.15 K (vibrations below 60 cm^-1 counted as 60): 380.2 J/(mol K)
Rotational constants (GHz): 2.855, 1.312, 0.909

**CC(=O)c1nsc([C@@H](N)NOCO)n1, C6H10N4O3S**

Frequencies (harmonic, cm-1): 34, 42, 49, 70, 112, 123, 130, 154, 213, 223, 252, 291, 315, 342, 389, 437, 474, 503, 519, 563, 585, 617, 623, 719, 730, 773, 852, 871, 904, 937, 986, 1018, 1025, 1047, 1061, 1101, 1115, 1130, 1177, 1220, 1262, 1300, 1341, 1369, 1398, 1406, 1410, 1434, 1445, 1470, 1477, 1481, 1516, 1541, 1668, 1771, 3048, 3057, 3066, 3130, 3153, 3172, 3438, 3504, 3598, 3824
Zero-point energy: 114.4 kcal/mol
Entropy at 298.15 K (vibrations below 60 cm^-1 counted as 60): 507.9 J/(mol K)
Rotational constants (GHz): 1.183, 0.335, 0.290